Deprotonation enthalpies (calculated, gas phase, 298.15 K, ±0.5 kcal/mol)

[N-]=[N+]=CCC(O)CC(F)(F)F

| ion formed | atom | deprotonation enthalpy (kcal/mol) |
| --- | --- | --- |
| [N-]=[N+]=CCC([O-])CC(F)(F)F | O | 357.4 |

CON(OC(C)=O)C(=O)O

| ion formed | atom | deprotonation enthalpy (kcal/mol) |
| --- | --- | --- |
| CON(OC(C)=O)C(=O)[O-] | O | 326.6 |